Calculated bond lengths and angles (gas phase, atoms numbered as in the SMILES, hydrogens last)

**CCc1c(OC)c[nH]c1C(F)(F)[N+](=O)[O-]**

| bond | length (Å) |
| --- | --- |
| C1-C2 | 1.528 |
| C2-C3 | 1.495 |
| C3:C4 | 1.419 |
| C4-O5 | 1.354 |
| O5-C6 | 1.415 |
| C4:C7 | 1.380 |
| C7:N8 | 1.370 |
| N8:C9 | 1.365 |
| C9-C10 | 1.471 |
| C10-F11 | 1.326 |
| C10-F12 | 1.338 |
| C10-N13 | 1.550 |
| N13=O14 | 1.213 |
| N13-O15 | 1.216 |
| C9:C3 | 1.380 |

| angle | value (degrees) |
| --- | --- |
| C1-C2-C3 | 112.1 |
| C2-C3-C4 | 125.5 |
| C2-C3-C9 | 129.5 |
| C4-C3-C9 | 105.0 |
| C3-C4-O5 | 121.7 |
| C3-C4-C7 | 109.1 |
| O5-C4-C7 | 129.2 |
| C4-O5-C6 | 114.0 |
| C4-C7-N8 | 106.9 |
| C7-N8-C9 | 109.2 |
| N8-C9-C10 | 120.1 |
| N8-C9-C3 | 109.7 |
| C10-C9-C3 | 130.0 |
| C9-C10-F11 | 113.3 |

**CCc1c(OC)c[nH]c1[Si](C)(C)CCOC(N)=O**

| bond | length (Å) |
| --- | --- |
| C1-C2 | 1.528 |
| C2-C3 | 1.495 |
| C3:C4 | 1.415 |
| C4-O5 | 1.362 |
| O5-C6 | 1.411 |
| C4:C7 | 1.380 |
| C7:N8 | 1.368 |
| N8:C9 | 1.379 |
| C9-Si10 | 1.853 |
| Si10-C11 | 1.871 |
| Si10-C12 | 1.866 |
| Si10-C13 | 1.885 |
| C13-C14 | 1.515 |
| C14-O15 | 1.446 |
| O15-C16 | 1.339 |
| C16-N17 | 1.355 |
| C16=O18 | 1.215 |
| C9:C3 | 1.391 |

| angle | value (degrees) |
| --- | --- |
| C1-C2-C3 | 112.4 |
| C2-C3-C4 | 124.9 |
| C2-C3-C9 | 128.1 |
| C4-C3-C9 | 107.0 |
| C3-C4-O5 | 122.3 |
| C3-C4-C7 | 108.5 |
| O5-C4-C7 | 129.2 |
| C4-O5-C6 | 113.8 |
| C4-C7-N8 | 106.9 |
| C7-N8-C9 | 110.6 |
| N8-C9-Si10 | 123.3 |
| N8-C9-C3 | 107.0 |
| Si10-C9-C3 | 129.6 |
| C9-Si10-C11 | 111.4 |

**CCc1c(S(N)(=O)=O)ccnc1NO**

| bond | length (Å) |
| --- | --- |
| C1-C2 | 1.531 |
| C2-C3 | 1.502 |
| C3:C4 | 1.386 |
| C4-S5 | 1.776 |
| S5-N6 | 1.643 |
| S5=O7 | 1.427 |
| S5=O8 | 1.426 |
| C4:C9 | 1.400 |
| C9:C10 | 1.377 |
| C10:N11 | 1.339 |
| N11:C12 | 1.325 |
| C12-N13 | 1.393 |
| N13-O14 | 1.411 |
| C12:C3 | 1.416 |

| angle | value (degrees) |
| --- | --- |
| C1-C2-C3 | 112.3 |
| C2-C3-C4 | 126.1 |
| C2-C3-C12 | 119.0 |
| C4-C3-C12 | 114.9 |
| C3-C4-S5 | 121.9 |
| C3-C4-C9 | 121.4 |
| S5-C4-C9 | 116.7 |
| C4-S5-N6 | 103.2 |
| C4-S5-O7 | 108.8 |
| C4-S5-O8 | 106.7 |
| N6-S5-O7 | 106.3 |
| N6-S5-O8 | 108.8 |
| O7-S5-O8 | 121.5 |
| C4-C9-C10 | 117.8 |